# Calculated conformers (isolated molecules, atoms numbered as in the SMILES, hydrogens last, machine-learned potential, ±0.1 kcal/mol)

## C=CO[C@H](/C=C/c1ccc(N)cc1)[Si](C)(C)C

conformer	shape	ΔE (kcal/mol)
1	C1-C2-O3-C4 5°; C2-O3-C4-C5 -78°; O3-C4-C5-C6 -15°; C5-C6-C7-C8 -169°; C9-C10-N11-H26 -156°	0.00
2	C1-C2-O3-C4 5°; C2-O3-C4-C5 -78°; O3-C4-C5-C6 -17°; C5-C6-C7-C8 171°; C9-C10-N11-H26 26°	0.03
3	C1-C2-O3-C4 179°; C2-O3-C4-C5 -72°; O3-C4-C5-C6 -16°; C5-C6-C7-C8 173°; C9-C10-N11-H26 26°	0.70
4	C1-C2-O3-C4 -4°; C2-O3-C4-C5 -143°; O3-C4-C5-C6 -9°; C5-C6-C7-C8 13°; C9-C10-N11-H26 27°	1.91

## C=CO[C@H](/C=C\c1ccc(N)cc1)[Si](C)(C)C

conformer	shape	ΔE (kcal/mol)
1	C1-C2-O3-C4 2°; C2-O3-C4-C5 -74°; O3-C4-C5-C6 160°; C5-C6-C7-C8 -39°; C9-C10-N11-H26 157°	0.00
2	C1-C2-O3-C4 -174°; C2-O3-C4-C5 -69°; O3-C4-C5-C6 147°; C5-C6-C7-C8 -51°; C9-C10-N11-H26 -26°	1.65
3	C1-C2-O3-C4 -4°; C2-O3-C4-C5 -141°; O3-C4-C5-C6 141°; C5-C6-C7-C8 129°; C9-C10-N11-H26 156°	1.84
4	C1-C2-O3-C4 0°; C2-O3-C4-C5 -72°; O3-C4-C5-C6 -12°; C5-C6-C7-C8 140°; C9-C10-N11-H26 27°	2.07

## CSc1cc2ccccc2cc1C(=O)OC(C)=O

conformer	shape	ΔE (kcal/mol)
1	C1-S2-C3-C4 123°; C11-C12-C13-O14 -40°; C12-C13-O15-C16 -43°; C13-O15-C16-C17 172°	0.00
2	C1-S2-C3-C4 -90°; C11-C12-C13-O14 -45°; C12-C13-O15-C16 157°; C13-O15-C16-C17 -26°	0.49
3	C1-S2-C3-C4 -102°; C11-C12-C13-O14 151°; C12-C13-O15-C16 165°; C13-O15-C16-C17 -36°	1.46
4	C1-S2-C3-C4 -99°; C11-C12-C13-O14 134°; C12-C13-O15-C16 -60°; C13-O15-C16-C17 172°	1.62

## C=C[C@H](CC)O/C=C/C(=C)C

conformer	shape	ΔE (kcal/mol)
1	C1-C2-C3-C4 -109°; C2-C3-C4-C5 177°; C2-C3-O6-C7 -77°; C3-O6-C7-C8 0°; C7-C8-C9-C10 180°	0.00
2	C1-C2-C3-C4 -118°; C2-C3-C4-C5 178°; C2-C3-O6-C7 -69°; C3-O6-C7-C8 -175°; C7-C8-C9-C10 -179°	0.32
3	C1-C2-C3-C4 -120°; C2-C3-C4-C5 66°; C2-C3-O6-C7 -68°; C3-O6-C7-C8 -172°; C7-C8-C9-C10 -180°	0.51
4	C1-C2-C3-C4 109°; C2-C3-C4-C5 61°; C2-C3-O6-C7 -80°; C3-O6-C7-C8 6°; C7-C8-C9-C10 180°	0.73
5	C1-C2-C3-C4 -114°; C2-C3-C4-C5 -59°; C2-C3-O6-C7 -68°; C3-O6-C7-C8 170°; C7-C8-C9-C10 -180°	1.10

## CCC[C@H](OC(C)=O)C(=O)O

conformer	shape	ΔE (kcal/mol)
1	C1-C2-C3-C4 -179°; C2-C3-C4-O5 -64°; C3-C4-O5-C6 172°; C4-O5-C6-C7 175°; C3-C4-C9-O10 100°	0.00
2	C1-C2-C3-C4 -179°; C2-C3-C4-O5 63°; C3-C4-O5-C6 168°; C4-O5-C6-C7 178°; C3-C4-C9-O10 -70°	0.81
3	C1-C2-C3-C4 178°; C2-C3-C4-O5 -175°; C3-C4-O5-C6 177°; C4-O5-C6-C7 177°; C3-C4-C9-O10 84°	0.87
4	C1-C2-C3-C4 60°; C2-C3-C4-O5 -177°; C3-C4-O5-C6 176°; C4-O5-C6-C7 180°; C3-C4-C9-O10 -86°	1.37
5	C1-C2-C3-C4 -66°; C2-C3-C4-O5 73°; C3-C4-O5-C6 169°; C4-O5-C6-C7 179°; C3-C4-C9-O10 -72°	1.98

## CCN(C)[C@H]1CC[C@]2(NC(C)=O)CCCC[C@H]12

conformer	shape	ΔE (kcal/mol)
1	C1-C2-N3-C4 -79°; C2-N3-C5-C6 174°; C7-C8-N9-C10 -65°; C8-N9-C10-C11 174°; C7 on C8 axial; N9 on C8 equatorial; C5 on C17 equatorial; hydrogen bond N9-H···N3 2.30 Å	0.00
2	C1-C2-N3-C4 -70°; C2-N3-C5-C6 50°; C7-C8-N9-C10 -65°; C8-N9-C10-C11 174°; C7 on C8 axial; N9 on C8 equatorial; C5 on C17 equatorial; hydrogen bond N9-H···N3 2.23 Å	0.85
3	C1-C2-N3-C4 72°; C2-N3-C5-C6 -171°; C7-C8-N9-C10 -66°; C8-N9-C10-C11 173°; C7 on C8 axial; N9 on C8 equatorial; C5 on C17 equatorial; hydrogen bond N9-H···N3 2.16 Å	0.93
4	C1-C2-N3-C4 83°; C2-N3-C5-C6 -48°; C7-C8-N9-C10 -59°; C8-N9-C10-C11 -179°; C7 on C8 equatorial; N9 on C8 axial; C5 on C17 axial	1.89
5	C1-C2-N3-C4 -80°; C2-N3-C5-C6 178°; C7-C8-N9-C10 164°; C8-N9-C10-C11 -170°; C7 on C8 axial; N9 on C8 equatorial; C5 on C17 equatorial	1.98